Reaction thermochemistry, computed (isolated molecules, 298.15 K, ±4 kJ/mol)

reaction	reaction enthalpy (kJ/mol)	ΔG (kJ/mol)	log10 K
Cc1cccc(C=CCCc2ccccc2)c1 + O[N+](=O)[O-] (nitric acid) → Cc1cc(C=CCCc2ccccc2)cc([N+](=O)[O-])c1 + O (water)	-131.0	-124.2	21.8
Cc1cccc(C=CCCc2ccccc2)c1 + ClCl (chlorine) → Cc1cccc(C=CCC(Cl)c2ccccc2)c1 + Cl (hydrogen chloride)	-126.3	-123.5	21.6
Cc1cccc(C=CCCc2ccccc2)c1 + C=CC=C (1,3-butadiene) → Cc1cccc(C2CC=CCC2CCc2ccccc2)c1	-159.4	-94.1	16.5
Cc1cccc(C=CCCc2ccccc2)c1 + O (water) → Cc1cccc(CC(O)CCc2ccccc2)c1	-40.1	7.2	-1.3
Cc1cccc(C=CCCc2ccccc2)c1 + Cl (hydrogen chloride) → Cc1cccc(CC(Cl)CCc2ccccc2)c1	-58.5	-10.9	1.9
Cc1cccc(C=CCCc2ccccc2)c1 + Cl (hydrogen chloride) → Cc1cccc(C(Cl)CCCc2ccccc2)c1	-56.0	-8.0	1.4
Cc1cccc(C=CCCc2ccccc2)c1 + ClCl (chlorine) → Cc1cccc(C=CCCc2cccc(Cl)c2)c1 + Cl (hydrogen chloride)	-127.3	-119.9	21.0
Cc1cccc(C=CCCc2ccccc2)c1 + C (methane) → C=CCCc1ccccc1 + Cc1cccc(C)c1	31.2	14.2	-2.5
ClCC=Cc1cccc(-c2ccccc2)c1 + Br (hydrogen bromide) → ClCC(Br)Cc1cccc(-c2ccccc2)c1	-68.1	-17.4	3.1
ClCC=Cc1cccc(-c2ccccc2)c1 + [H][H] (hydrogen) → ClCCCc1cccc(-c2ccccc2)c1	-118.7	-79.0	13.8
ClCC=Cc1cccc(-c2ccccc2)c1 + Cl (hydrogen chloride) → ClCCC(Cl)c1cccc(-c2ccccc2)c1	-57.4	-8.6	1.5
ClCC=Cc1cccc(-c2ccccc2)c1 + O[N+](=O)[O-] (nitric acid) → O=[N+]([O-])c1ccccc1-c1cccc(C=CCCl)c1 + O (water)	-109.8	-102.6	18.0
ClCC=Cc1cccc(-c2ccccc2)c1 + Br (hydrogen bromide) → ClCCC(Br)c1cccc(-c2ccccc2)c1	-64.9	-16.3	2.9
ClCC=Cc1cccc(-c2ccccc2)c1 + ClCl (chlorine) → ClCC=Cc1ccc(Cl)c(-c2ccccc2)c1 + Cl (hydrogen chloride)	-115.3	-112.9	19.8
ClCC=Cc1cccc(-c2ccccc2)c1 + C (methane) → C=Cc1cccc(-c2ccccc2)c1 + CCCl (chloroethane)	17.1	7.8	-1.4
ClCC=Cc1cccc(-c2ccccc2)c1 + BrBr (bromine) → ClCC(Br)C(Br)c1cccc(-c2ccccc2)c1	-106.8	-54.0	9.5
ClCC=Cc1cccc(Br)c1 + C (methane) → C=Cc1cccc(Br)c1 + CCCl (chloroethane)	15.9	6.9	-1.2
ClCC=Cc1cccc(Br)c1 + O (water) → OCC=Cc1cccc(Br)c1 + Cl (hydrogen chloride)	24.2	25.4	-4.5
ClCC=Cc1cccc(Br)c1 + Cl (hydrogen chloride) → ClCC(Cl)Cc1cccc(Br)c1	-58.9	-9.7	1.7
ClCC=Cc1cccc(Br)c1 + Cl (hydrogen chloride) → ClCCC(Cl)c1cccc(Br)c1	-56.0	-7.8	1.4
ClCC=Cc1cccc(Br)c1 + C=CC=C (1,3-butadiene) → ClCC1CC=CCC1c1cccc(Br)c1	-164.8	-99.4	17.4
ClCC=Cc1cccc(Br)c1 + ClCl (chlorine) → ClC(Cl)C=Cc1cccc(Br)c1 + Cl (hydrogen chloride)	-111.3	-108.0	18.9
ClCC=Cc1cccc(Br)c1 + Cl (hydrogen chloride) → ClCC=Cc1cccc(Cl)c1 + Br (hydrogen bromide)	4.6	4.2	-0.7
ClCC=Cc1cccc(Br)c1 + O[N+](=O)[O-] (nitric acid) → O=[N+]([O-])c1ccc(C=CCCl)cc1Br + O (water)	-96.9	-90.5	15.9